Computed effects of one substituent (gas phase, 298.15 K, ±0.6 kcal/mol)

**Bond dissociation enthalpy**

substituent	molecule	product	bond dissociation enthalpy (kcal/mol)
2-furyl	CSC(=O)Cc1ccco1	CS[C]=O + [CH2]c1ccco1	66.9
isopropenyl	C=C(C)CC(=O)SC	[CH2]C(=C)C + CS[C]=O	69.6
mercapto	CSC(=O)CS	CS[C]=O + [CH2]S	75.3
bromo	CSC(=O)CBr	CS[C]=O + [CH2]Br	78.8
dimethylphosphino	CSC(=O)CP(C)C	CS[C]=O + [CH2]P(C)C	79.5
oxiranyl	CSC(=O)CC1CO1	CS[C]=O + [CH2]C1CO1	79.8
chloromethyl	CSC(=O)CCCl	CS[C]=O + [CH2]CCl	82.0
ethyl	CCCC(=O)SC	[CH2]CC + CS[C]=O	83.2
tert-butyl	CSC(=O)CC(C)(C)C	CS[C]=O + [CH2]C(C)(C)C	83.4
benzyl	CSC(=O)CCc1ccccc1	CS[C]=O + [CH2]Cc1ccccc1	84.1
aminomethyl	CSC(=O)CCN	CS[C]=O + [CH2]CN	84.3
hydroxymethyl	CSC(=O)CCO	CS[C]=O + [CH2]CO	85.0

**Hydrolysis of the C(=O)-O bond with O**

substituent	molecule	product	reaction enthalpy (kcal/mol)
methylthio	CSc1cccc(C(=O)OCC(C)=O)c1	CC(=O)CO + CSc1cccc(C(=O)O)c1	0.6
vinyl	C=Cc1cccc(C(=O)OCC(C)=O)c1	C=Cc1cccc(C(=O)O)c1 + CC(=O)CO	0.6
isopropyl	CC(=O)COC(=O)c1cccc(C(C)C)c1	CC(=O)CO + CC(C)c1cccc(C(=O)O)c1	0.6
methoxy	COc1cccc(C(=O)OCC(C)=O)c1	CC(=O)CO + COc1cccc(C(=O)O)c1	0.6
methyl	CC(=O)COC(=O)c1cccc(C)c1	CC(=O)CO + Cc1cccc(C(=O)O)c1	0.7
mercapto	CC(=O)COC(=O)c1cccc(S)c1	CC(=O)CO + O=C(O)c1cccc(S)c1	0.7
amino	CC(=O)COC(=O)c1cccc(N)c1	CC(=O)CO + Nc1cccc(C(=O)O)c1	0.7
chloro	CC(=O)COC(=O)c1cccc(Cl)c1	CC(=O)CO + O=C(O)c1cccc(Cl)c1	0.8
bromo	CC(=O)COC(=O)c1cccc(Br)c1	CC(=O)CO + O=C(O)c1cccc(Br)c1	0.8
formyl	CC(=O)COC(=O)c1cccc(C=O)c1	CC(=O)CO + O=Cc1cccc(C(=O)O)c1	0.8
cyano	CC(=O)COC(=O)c1cccc(C#N)c1	CC(=O)CO + N#Cc1cccc(C(=O)O)c1	1.0
nitro	CC(=O)COC(=O)c1cccc([N+](=O)[O-])c1	CC(=O)CO + O=C(O)c1cccc([N+](=O)[O-])c1	1.1

**Proton affinity**

substituent	molecule	product	proton affinity (kcal/mol)
cyano	C=Cc1csc(C#N)n1	C=Cc1csc(C#N)[nH+]1	204.6
fluoro	C=Cc1csc(F)n1	C=Cc1csc(F)[nH+]1	207.5
formyl	C=Cc1csc(C=O)n1	C=Cc1csc(C=O)[nH+]1	211.8
methoxycarbonyl	C=Cc1csc(C(=O)OC)n1	C=Cc1csc(C(=O)OC)[nH+]1	219.6
vinyl	C=Cc1csc(C=C)n1	C=Cc1csc(C=C)[nH+]1	221.5
methylthio	C=Cc1csc(SC)n1	C=Cc1csc(SC)[nH+]1	222.2
acetoxy	C=Cc1csc(OC(C)=O)n1	C=Cc1csc(OC(C)=O)[nH+]1	222.4
hydroxymethyl	C=Cc1csc(CO)n1	C=Cc1csc(CO)[nH+]1	222.8
ethyl	C=Cc1csc(CC)n1	C=Cc1csc(CC)[nH+]1	223.1
amino	C=Cc1csc(N)n1	C=Cc1csc(N)[nH+]1	223.7
phenyl	C=Cc1csc(-c2ccccc2)n1	C=Cc1csc(-c2ccccc2)[nH+]1	224.0
acetamido	C=Cc1csc(NC(C)=O)n1	C=Cc1csc(NC(C)=O)[nH+]1	224.6